## Isomers, computed (gas phase, 298.15 K)

### C19H19N3 (±1.3 kJ/mol)

isomer: ΔH relative to the lowest isomer listed (kJ/mol)
- C(=N\c1ccc2ccccc2c1)/[C@H]1CCCc2[nH]cnc2C1: 0.0
- C(=N/c1ccc2ccccc2c1)/[C@H]1CCCc2[nH]cnc2C1: 13.9

### C6H8N2S (±1.7 kJ/mol)

- CNc1ccnc(S)c1: 0.0
- NNc1ccccc1S: 75.7

### C8H9NO2 (±0.9 kJ/mol)

- CC(=O)C/C=C/C(=O)CC#N: 0.0
- CC(=O)C/C=C\C(=O)CC#N: 2.9

### C17H26 (±1.1 kJ/mol)

- CC(C)(C)[C@@H]1CC[C@@H](Cc2ccccc2)CC1: 0.0
- CC(C)(C)[C@@H]1CC[C@H](Cc2ccccc2)CC1: 20.8

### C8H10O (±0.8 kJ/mol)

- C=C(C)[C@H]1O[C@@H]1C#CC: 0.0
- C=C(C)[C@H]1O[C@H]1C#CC: 1.5

### C15H22N2O (±1.2 kJ/mol)

- CC(=O)[C@]12CCC[C@@]1(C#CC1CCC1)CNCN2: 0.0
- CC(=O)[C@]12CCC[C@]1(C#CC1CCC1)CNCN2: 25.5

### C9H11N (±1.9 kJ/mol)

- C=Cc1ccncc1CC: 0.0
- Cc1ccc(N2CC2)cc1: 57.8

### C8H7NO3S (±1 kJ/mol)

- O=C(/C=C/[N+](=O)[O-])Cc1cccs1: 0.0
- O=C(/C=C\[N+](=O)[O-])Cc1cccs1: 9.7